Calculated positions (Å), relaxed molecules. Atoms in the order of the SMILES, hydrogens last

atom x y z
C1 0.772 5.052 0.214
C2 0.840 3.597 0.282
C3 0.896 2.393 0.348
C4 0.961 0.955 0.395
O5 0.822 0.330 1.679
C6 -0.225 0.143 0.730
C7 -0.411 -1.223 0.184
C8 -1.617 -1.562 -0.425
C9 -1.805 -2.824 -0.974
C10 -0.771 -3.737 -0.893
F11 -0.943 -4.962 -1.416
C12 0.436 -3.436 -0.284
C13 0.610 -2.169 0.256
H14 -0.080 5.423 0.779
H15 1.675 5.499 0.624
H16 0.667 5.382 -0.817
H17 1.710 0.491 -0.235
H18 -1.134 0.689 0.959
H19 -2.415 -0.834 -0.474
H20 -2.733 -3.105 -1.450
H21 1.211 -4.187 -0.236
H22 1.535 -1.913 0.755

SMILES: CC#C[C@H]1O[C@@H]1c1ccc(F)cc1


atom x y z
N1 -0.451 3.192 -0.399
C2 -0.481 2.046 -0.246
C3 -0.508 0.578 -0.037
O4 -1.731 0.182 0.511
C5 0.622 0.203 0.925
C6 0.595 -1.262 1.280
F7 0.754 -2.012 0.153
F8 1.642 -1.535 2.095
C9 -0.358 -0.071 -1.423
O10 -1.262 -0.670 -1.936
O11 0.833 0.152 -1.966
H12 -2.256 -0.181 -0.216
H13 1.588 0.447 0.488
H14 0.493 0.780 1.840
H15 -0.320 -1.584 1.769
H16 0.840 -0.263 -2.838

SMILES: N#C[C@](O)(CC(F)F)C(=O)O


atom x y z
C1 -2.080 0.331 -1.460
C2 -1.055 0.745 -0.720
C3 0.220 -0.019 -0.539
C4 0.472 -0.375 0.905
C5 1.857 -0.561 1.387
S6 1.061 0.949 2.004
H7 -2.040 -0.608 -1.998
H8 -2.982 0.918 -1.551
H9 -1.120 1.689 -0.188
H10 1.065 0.577 -0.893
H11 0.184 -0.938 -1.130
H12 -0.286 -0.996 1.366
H13 2.655 -0.395 0.678
H14 2.047 -1.314 2.137

SMILES: C=CC[C@H]1CS1